Computed positions (bohr), displacements from the relaxed shape (bohr), forces (hartree/bohr, ±0.00018) and work on the way back, half of force times distance (hartree), distorted molecules. Atoms in the order of the SMILES, hydrogens last

# NC(=O)C/C(O)=C/[C@@H]1CO1

atom,x (bohr),y (bohr),z (bohr),dx (bohr),dy (bohr),dz (bohr),Fx (hartree/bohr),Fy (hartree/bohr),Fz (hartree/bohr),work (hartree)
N1,1.246,-5.059,-1.974,0.000,0.000,0.000,-0.0004,-0.0004,-0.0002,0.0000
C2,3.147,-3.918,-0.698,0.000,0.000,0.000,0.0009,0.0002,-0.0004,0.0000
O3,5.369,-4.351,-1.096,0.000,0.000,0.000,-0.0010,0.0001,0.0003,0.0000
C4,2.328,-2.081,1.367,0.000,0.000,0.000,-0.0002,0.0015,0.0017,0.0000
C5,0.274,-0.296,0.611,0.000,0.000,0.000,-0.0053,0.0036,-0.0019,0.0000
O6,-2.014,-1.461,0.401,0.000,0.000,0.000,-0.0005,-0.0010,-0.0008,0.0000
C7,0.659,2.166,0.161,0.000,0.000,0.000,-0.0031,0.0284,-0.0188,0.0000
C8,-1.244,4.164,-0.756,0.068,0.167,-0.167,-0.0588,-0.1363,0.1388,0.0250
C9,-3.423,4.668,1.079,0.000,0.000,0.000,0.0182,0.0025,-0.0288,0.0000
O10,-3.824,3.009,-1.032,0.000,0.000,0.000,0.0136,0.0187,-0.0043,0.0000
H11,-0.556,-4.532,-1.696,0.000,0.000,0.000,0.0003,0.0000,0.0000,0.0000
H12,1.706,-6.224,-3.397,0.000,0.000,0.000,0.0000,0.0002,0.0002,0.0000
H13,1.674,-3.196,2.977,0.000,0.000,0.000,0.0001,-0.0002,0.0000,0.0000
H14,4.007,-1.047,1.927,0.000,0.000,0.000,0.0003,0.0000,0.0000,0.0000
H15,-3.211,-0.194,-0.193,0.000,0.000,0.000,0.0012,0.0006,-0.0001,0.0000
H16,2.561,2.884,0.333,0.000,0.000,0.000,0.0023,-0.0026,0.0014,0.0000
H17,-0.756,5.390,-1.981,0.000,0.000,0.000,0.0302,0.0851,-0.0875,0.0000
H18,-4.338,6.486,0.895,0.000,0.000,0.000,-0.0042,-0.0009,0.0010,0.0000
H19,-3.537,3.758,2.907,0.000,0.000,0.000,0.0065,0.0004,-0.0006,0.0000

Sum of the work: 0.0250 hartree. Energy above the relaxed shape: 0.0232 hartree

# CC(=O)C[C@@H](C(=O)O)C(F)(F)F

atom,x (bohr),y (bohr),z (bohr),dx (bohr),dy (bohr),dz (bohr),Fx (hartree/bohr),Fy (hartree/bohr),Fz (hartree/bohr),work (hartree)
C1,-4.627,-1.371,2.097,0.257,0.292,0.131,-0.0919,-0.1066,-0.0567,0.0311
C2,-2.461,-1.770,0.490,0.000,0.000,0.000,0.0432,0.0220,-0.0017,0.0000
O3,-2.209,-3.074,-1.372,0.000,0.000,0.000,-0.0117,-0.0014,0.0057,0.0000
C4,-0.319,-0.132,1.451,0.000,0.000,0.000,0.0134,-0.0013,-0.0065,0.0000
C5,1.835,-0.037,-0.439,0.000,0.000,0.000,0.0025,0.0017,0.0008,0.0000
C6,0.952,1.234,-2.858,0.000,0.000,0.000,-0.0001,-0.0002,0.0012,0.0000
O7,-0.777,2.700,-2.965,0.000,0.000,0.000,-0.0003,0.0003,-0.0002,0.0000
O8,2.326,0.524,-4.856,0.000,0.000,0.000,0.0002,-0.0001,-0.0008,0.0000
C9,4.093,1.347,0.658,0.000,0.000,0.000,-0.0005,-0.0005,-0.0010,0.0000
F10,3.523,3.726,1.289,0.000,0.000,0.000,0.0001,0.0001,0.0000,0.0000
F11,4.907,0.188,2.754,0.000,0.000,0.000,0.0002,0.0000,0.0002,0.0000
F12,6.026,1.433,-0.953,0.000,0.000,0.000,0.0006,0.0003,0.0001,0.0000
H13,-4.521,-1.868,3.981,0.000,0.000,0.000,0.0141,0.0019,0.0402,0.0000
H14,-6.169,-3.122,1.317,0.000,0.000,0.000,0.0394,0.0470,0.0220,0.0000
H15,-5.743,0.190,1.685,0.000,0.000,0.000,-0.0090,0.0373,-0.0028,0.0000
H16,0.331,-0.914,3.247,0.000,0.000,0.000,-0.0002,0.0001,-0.0003,0.0000
H17,-1.033,1.762,1.830,0.000,0.000,0.000,-0.0002,-0.0003,-0.0004,0.0000
H18,2.478,-1.931,-0.918,0.000,0.000,0.000,0.0001,-0.0002,0.0001,0.0000
H19,1.646,1.406,-6.302,0.000,0.000,0.000,0.0001,0.0000,0.0001,0.0000

Sum of the work: 0.0311 hartree. Energy above the relaxed shape: 0.0369 hartree

# O=C/C=C/[C@@H](O)c1ccncc1

atom,x (bohr),y (bohr),z (bohr),dx (bohr),dy (bohr),dz (bohr),Fx (hartree/bohr),Fy (hartree/bohr),Fz (hartree/bohr),work (hartree)
O1,8.470,-1.083,-3.204,0.112,-0.270,0.180,0.0937,-0.0472,-0.1032,-0.0023
C2,6.990,-0.390,-1.850,0.165,-0.173,-0.055,-0.1683,0.0723,0.0506,0.0215
C3,3.974,0.725,-2.297,-0.280,0.067,0.067,0.0596,-0.0084,0.1161,0.0047
C4,2.613,1.506,0.062,-0.088,0.231,0.534,0.0130,-0.0151,-0.3509,0.0960
C5,0.134,2.092,-0.648,0.105,-0.058,0.143,-0.1458,0.0540,0.0333,0.0068
O6,-0.739,2.419,-3.183,-0.243,0.106,0.221,0.3852,-0.1331,0.0219,0.0514
C7,-1.888,0.235,0.592,-0.150,-0.111,0.036,0.0271,0.0378,-0.0034,0.0042
C8,-2.695,-1.956,-0.412,-0.384,0.044,0.074,0.2718,0.1626,-0.2661,0.0585
C9,-3.917,-3.394,0.656,-0.009,0.214,-0.178,-0.2178,-0.1903,0.2805,0.0443
N10,-4.898,-3.102,3.443,0.037,-0.053,0.368,0.0135,0.0042,-0.0610,0.0111
C11,-4.293,-0.795,4.304,0.077,0.003,0.249,-0.1150,-0.1191,0.0730,-0.0045
C12,-3.048,0.497,2.793,-0.249,-0.455,-0.085,0.1433,0.2712,-0.0377,0.0779
H13,7.150,-0.223,0.062,-0.153,0.079,-0.176,0.0198,-0.0009,0.0691,0.0076
H14,3.518,0.763,-4.197,-0.167,-0.017,0.124,-0.0278,0.0101,-0.0300,-0.0004
H15,3.209,1.103,1.588,-0.142,-0.021,0.121,0.0755,-0.0450,0.2075,-0.0077
H16,-0.269,4.061,0.107,-0.122,0.050,0.002,-0.0019,-0.0205,0.0107,0.0004
H17,-2.123,2.881,-3.368,0.114,0.096,0.231,-0.3343,0.1122,-0.0231,0.0163
H18,-1.267,-2.604,-2.154,0.264,-0.050,0.136,-0.0517,0.0118,0.0303,0.0051
H19,-4.361,-5.160,0.317,0.025,0.283,0.252,-0.0189,-0.0834,-0.0316,0.0160
H20,-5.279,-0.102,5.947,-0.060,0.263,0.082,0.0095,-0.0033,0.0095,0.0003
H21,-2.225,3.098,3.351,0.202,0.340,-0.415,-0.0308,-0.0698,0.0046,0.0159

Sum of the work: 0.4234 hartree. Energy above the relaxed shape: 0.4241 hartree